**Calculated electron affinities of radicals (gas phase, 298.15 K, ±2 kJ/mol)**

{"radical": "[NH]CCC=CC(F)F", "anion": "[NH-]CCC=CC(F)F", "electron_affinity_kj_per_mol": 111.0}
{"radical": "[NH]CCC=CF", "anion": "[NH-]CCC=CF", "electron_affinity_kj_per_mol": 91.2}
{"radical": "[NH]CCC=CON=O", "anion": "[NH-]CCC=CON=O", "electron_affinity_kj_per_mol": 98.6}
{"radical": "[O]C(=O)C=CCBr", "anion": "O=C([O-])C=CCBr", "electron_affinity_kj_per_mol": 361.6}
{"radical": "[O]C(=O)C=CCC(=O)O", "anion": "O=C([O-])C=CCC(=O)O", "electron_affinity_kj_per_mol": 428.2}
{"radical": "O=C(O)[CH]C=CC(=O)O", "anion": "O=C(O)C=C[CH-]C(=O)O", "electron_affinity_kj_per_mol": 254.0}
{"radical": "[O]C(=O)CC=CC(=O)O", "anion": "O=C(O)C=CCC(=O)[O-]", "electron_affinity_kj_per_mol": 370.7}
{"radical": "[O]C(=O)C=CCC1CC1", "anion": "O=C([O-])C=CCC1CC1", "electron_affinity_kj_per_mol": 329.3}
{"radical": "[O]C(=O)C=CC[N+](=O)[O-]", "anion": "O=C([O-])C=CC[N+](=O)[O-]", "electron_affinity_kj_per_mol": 387.7}
{"radical": "[O]C(=O)CC=CCCl", "anion": "O=C([O-])CC=CCCl", "electron_affinity_kj_per_mol": 359.0}